Computed positions (Å), relaxed molecules. Atoms in the order of the SMILES, hydrogens last

{"atoms": ["O", "B", "O", "C", "C", "C", "C", "C", "C", "C", "C", "H", "H", "H", "H", "H", "H", "H", "H", "H", "H", "H", "H", "H"],
 "positions": [[3.05, -2.03, 3.76], [2.22, -1.42, 2.86], [1.37, -0.41, 3.21], [2.3, -1.95, 1.4], [1.6, -1.54, 0.32], [0.58, -0.51, 0.28], [-0.06, -0.19, -0.85], [-1.12, 0.85, -0.96], [-0.97, 1.96, -2.03], [-2.5, 1.89, -2.26], [-2.46, 0.47, -1.65], [3.0, -1.7, 4.66], [1.4, -0.16, 4.13], [3.02, -2.74, 1.23], [1.79, -2.03, -0.63], [0.33, 0.0, 1.2], [0.2, -0.71, -1.77], [-1.31, 1.29, 0.01], [-0.53, 2.91, -1.71], [-0.43, 1.59, -2.9], [-3.02, 2.58, -1.61], [-2.87, 2.0, -3.27], [-2.29, -0.28, -2.42], [-3.28, 0.16, -1.01]]}

SMILES: OB(O)/C=C\C=C\C1CCC1

---

{"atoms": ["C", "C", "C", "C", "N", "C", "C", "C", "H", "H", "H", "H", "H", "H", "H"],
 "positions": [[-2.43, -2.1, 0.92], [-1.65, -1.19, 0.83], [-0.69, -0.1, 0.66], [-0.15, 0.0, -0.76], [-0.43, -0.76, -1.73], [0.8, 1.16, -1.0], [1.91, 1.18, -0.05], [2.82, 1.18, 0.75], [-3.11, -2.9, 1.03], [0.15, -0.22, 1.34], [-1.16, 0.85, 0.92], [-1.1, -1.47, -1.43], [1.18, 1.07, -2.02], [0.25, 2.09, -0.92], [3.62, 1.19, 1.44]]}

SMILES: C#CCC(=N)CC#C

---

{"atoms": ["C", "C", "S", "C", "C", "C", "C", "C", "C", "C", "C", "C", "S", "O", "C", "H", "H", "H", "H", "H", "H", "H", "H"],
 "positions": [[-3.77, -1.64, 1.19], [-4.39, -1.96, 0.02], [-3.42, -1.58, -1.34], [-2.15, -0.98, -0.34], [-0.94, -0.45, -0.92], [-0.51, -0.3, -2.21], [0.79, 0.29, -2.13], [1.06, 0.45, -0.8], [2.18, 0.98, -0.07], [2.33, 1.08, 1.29], [3.58, 1.64, 1.66], [4.35, 1.96, 0.58], [3.57, 1.58, -0.9], [0.01, 0.0, -0.05], [-2.48, -1.07, 0.99], [-4.21, -1.8, 2.16], [-5.36, -2.4, -0.12], [-1.05, -0.57, -3.09], [1.44, 0.56, -2.94], [1.57, 0.75, 1.98], [3.89, 1.81, 2.68], [5.34, 2.4, 0.57], [-1.82, -0.75, 1.78]]}

SMILES: c1csc(-c2ccc(-c3cccs3)o2)c1

---

{"atoms": ["O", "C", "C", "C", "C", "C", "C", "C", "C", "C", "S", "C", "O", "H", "H", "H", "H", "H", "H", "H", "H", "H", "H", "H", "H"],
 "positions": [[-0.71, 1.39, 1.78], [-1.31, 1.0, 0.8], [-1.15, 1.65, -0.56], [0.33, 1.77, -0.93], [0.99, 0.43, -1.06], [0.83, -0.32, -2.23], [1.4, -1.59, -2.34], [2.13, -2.12, -1.28], [2.29, -1.38, -0.12], [1.72, -0.12, -0.01], [-2.44, -0.35, 0.85], [-2.21, -0.77, 2.61], [-2.64, 0.22, 3.49], [-1.69, 1.07, -1.31], [-1.61, 2.64, -0.49], [0.4, 2.32, -1.87], [0.83, 2.36, -0.16], [0.27, 0.09, -3.06], [1.27, -2.16, -3.25], [2.57, -3.1, -1.37], [2.85, -1.79, 0.71], [1.84, 0.46, 0.9], [-1.15, -1.0, 2.74], [-2.81, -1.66, 2.78], [-2.02, 0.95, 3.38]]}

SMILES: O=C(CCc1ccccc1)SCO

---

{"atoms": ["C", "C", "N", "C", "O", "C", "C", "C", "C", "C", "F", "C", "C", "H", "H", "H", "H", "H", "H", "H", "H", "H", "H"],
 "positions": [[-0.79, -1.18, 3.14], [-0.92, -1.41, 1.67], [-1.75, -0.76, 0.96], [-1.81, -1.09, -0.41], [-2.03, -2.21, -0.81], [-1.59, 0.1, -1.32], [-0.16, 0.57, -1.21], [0.85, -0.12, -1.87], [2.18, 0.27, -1.74], [2.47, 1.36, -0.95], [3.75, 1.75, -0.82], [1.49, 2.07, -0.28], [0.17, 1.67, -0.42], [-1.0, -2.11, 3.67], [0.23, -0.89, 3.38], [-1.48, -0.41, 3.46], [-0.27, -2.16, 1.22], [-2.27, 0.89, -1.03], [-1.82, -0.22, -2.34], [0.6, -0.98, -2.48], [2.98, -0.26, -2.25], [1.77, 2.92, 0.33], [-0.61, 2.2, 0.1]]}

SMILES: C/C=N/C(=O)Cc1ccc(F)cc1

---

{"atoms": ["C", "C", "C", "C", "C", "C", "C", "C", "O", "H", "H", "H", "H", "H", "H", "H", "H", "H", "H", "H", "H"],
 "positions": [[-0.06, 0.92, 1.22], [0.5, -0.41, 0.75], [1.98, -0.52, 1.11], [-0.27, -1.56, 1.41], [0.37, -0.57, -0.76], [-0.12, 0.33, -1.57], [-0.67, 1.22, -2.37], [-2.12, 1.17, -2.64], [-2.69, 1.96, -3.36], [-1.11, 1.02, 0.97], [0.05, 1.01, 2.3], [0.48, 1.75, 0.76], [2.55, 0.29, 0.65], [2.11, -0.46, 2.19], [2.4, -1.47, 0.77], [-1.33, -1.5, 1.17], [0.1, -2.53, 1.07], [-0.15, -1.51, 2.49], [0.73, -1.5, -1.18], [-0.09, 2.0, -2.85], [-2.66, 0.36, -2.13]]}

SMILES: CC(C)(C)C=C=CC=O

---

{"atoms": ["C", "O", "C", "C", "C", "N", "O", "C", "N", "O", "H", "H", "H", "H", "H", "H", "H", "H", "H", "H", "H", "H"],
 "positions": [[2.5, -1.87, -1.08], [1.58, -0.81, -0.93], [1.46, -0.43, 0.43], [0.44, 0.68, 0.56], [-1.01, 0.22, 0.32], [-1.21, -0.07, -1.07], [-1.3, -0.89, 1.15], [-1.94, 1.36, 0.77], [-2.18, 2.29, -0.17], [-2.36, 1.39, 1.91], [2.18, -2.75, -0.53], [3.49, -1.57, -0.73], [2.56, -2.1, -2.14], [1.16, -1.28, 1.04], [2.43, -0.07, 0.79], [0.68, 1.49, -0.13], [0.49, 1.07, 1.57], [-2.05, -0.64, -1.17], [-0.43, -0.61, -1.43], [-1.75, -0.52, 1.92], [-2.8, 3.05, 0.04], [-1.93, 2.07, -1.12]]}

SMILES: COCC[C@@](N)(O)C(N)=O

---

{"atoms": ["C", "C", "C", "C", "C", "O", "C", "O", "C", "N", "H", "H", "H", "H", "H", "H", "H", "H", "H", "H", "H", "H", "H", "H", "H", "H", "H"],
 "positions": [[2.63, 0.82, -1.37], [1.78, -0.27, -0.75], [1.79, -1.52, -1.62], [0.36, 0.26, -0.51], [-0.56, -0.71, 0.2], [-0.08, -1.05, 1.5], [-2.01, -0.21, 0.31], [-2.76, -1.14, 1.07], [-2.15, 1.17, 0.92], [-1.58, 1.19, 2.27], [3.66, 0.49, -1.51], [2.65, 1.72, -0.76], [2.24, 1.1, -2.36], [2.2, -0.53, 0.23], [2.82, -1.83, -1.83], [1.28, -2.35, -1.15], [1.31, -1.32, -2.58], [-0.09, 0.53, -1.48], [0.43, 1.18, 0.07], [-0.6, -1.65, -0.35], [-0.2, -0.25, 2.03], [-2.44, -0.18, -0.7], [-2.12, -1.6, 1.63], [-1.62, 1.9, 0.31], [-3.21, 1.44, 0.91], [-1.54, 2.14, 2.63], [-2.2, 0.68, 2.89]]}

SMILES: CC(C)C[C@@H](O)[C@@H](O)CN